**Calculated isomers (gas phase, 298.15 K, machine-learned potential, ±0.2 kcal/mol)**

C9H16O2

{"isomer": "C=C[C@H](CCO)C[C@@H](O)C=C", "enthalpy_above_the_lowest_of_these_kcal_per_mol": 0.0}
{"isomer": "C=C[C@H](CCO)C[C@H](O)C=C", "enthalpy_above_the_lowest_of_these_kcal_per_mol": 0.6}

C8H9N

{"isomer": "N/C=C\\c1ccccc1", "enthalpy_above_the_lowest_of_these_kcal_per_mol": 0.0}
{"isomer": "N/C=C/c1ccccc1", "enthalpy_above_the_lowest_of_these_kcal_per_mol": 0.3}

C6H8F2N2O2

{"isomer": "CC(=O)NCC(=O)/N=C/C(F)F", "enthalpy_above_the_lowest_of_these_kcal_per_mol": 0.0}
{"isomer": "CC(=O)NCC(=O)/N=C\\C(F)F", "enthalpy_above_the_lowest_of_these_kcal_per_mol": 0.9}

C7H8BrN

{"isomer": "N#C[C@H]1CCC=C[C@@H]1Br", "enthalpy_above_the_lowest_of_these_kcal_per_mol": 0.0}
{"isomer": "N#C[C@H]1CCC=C[C@H]1Br", "enthalpy_above_the_lowest_of_these_kcal_per_mol": 1.0}